**Bond lengths and angles, computed (isolated molecules, atoms numbered as in the SMILES, hydrogens last)**

C=C(C)CC(=O)/C=C/c1ccc([N+](=O)[O-])cc1

| bond | length (Å) |
| --- | --- |
| C1=C2 | 1.335 |
| C2-C3 | 1.499 |
| C2-C4 | 1.507 |
| C4-C5 | 1.517 |
| C5=O6 | 1.214 |
| C5-C7 | 1.486 |
| C7=C8 | 1.340 |
| C8-C9 | 1.462 |
| C9:C10 | 1.401 |
| C10:C11 | 1.384 |
| C11:C12 | 1.389 |
| C12-N13 | 1.468 |
| N13=O14 | 1.222 |
| N13-O15 | 1.222 |
| C12:C16 | 1.384 |
| C16:C17 | 1.388 |
| C17:C9 | 1.399 |

| angle | value (degrees) |
| --- | --- |
| C1-C2-C3 | 122.7 |
| C1-C2-C4 | 121.5 |
| C3-C2-C4 | 115.8 |
| C2-C4-C5 | 111.3 |
| C4-C5-O6 | 122.0 |
| C4-C5-C7 | 115.9 |
| O6-C5-C7 | 122.2 |
| C5-C7-C8 | 120.5 |
| C7-C8-C9 | 126.3 |
| C8-C9-C10 | 122.6 |
| C8-C9-C17 | 118.7 |
| C10-C9-C17 | 118.8 |
| C9-C10-C11 | 120.9 |
| C10-C11-C12 | 118.6 |

C=C(C)CC(=O)/C=C\c1ccc([N+](=O)[O-])cc1

| bond | length (Å) |
| --- | --- |
| C1=C2 | 1.334 |
| C2-C3 | 1.499 |
| C2-C4 | 1.507 |
| C4-C5 | 1.520 |
| C5=O6 | 1.215 |
| C5-C7 | 1.484 |
| C7=C8 | 1.346 |
| C8-C9 | 1.469 |
| C9:C10 | 1.400 |
| C10:C11 | 1.389 |
| C11:C12 | 1.385 |
| C12-N13 | 1.468 |
| N13=O14 | 1.222 |
| N13-O15 | 1.223 |
| C12:C16 | 1.387 |
| C16:C17 | 1.384 |
| C17:C9 | 1.403 |

| angle | value (degrees) |
| --- | --- |
| C1-C2-C3 | 122.7 |
| C1-C2-C4 | 121.7 |
| C3-C2-C4 | 115.7 |
| C2-C4-C5 | 111.8 |
| C4-C5-O6 | 121.3 |
| C4-C5-C7 | 114.4 |
| O6-C5-C7 | 124.4 |
| C5-C7-C8 | 129.5 |
| C7-C8-C9 | 132.1 |
| C8-C9-C10 | 125.0 |
| C8-C9-C17 | 116.3 |
| C10-C9-C17 | 118.7 |
| C9-C10-C11 | 120.4 |
| C10-C11-C12 | 119.0 |

C[Si](C)(C)c1nncn1C=O

| bond | length (Å) |
| --- | --- |
| C1-Si2 | 1.865 |
| Si2-C3 | 1.865 |
| Si2-C4 | 1.852 |
| Si2-C5 | 1.888 |
| C5:N6 | 1.310 |
| N6:N7 | 1.397 |
| N7:C8 | 1.296 |
| C8:N9 | 1.375 |
| N9-C10 | 1.395 |
| C10=O11 | 1.199 |
| N9:C5 | 1.391 |

| angle | value (degrees) |
| --- | --- |
| C1-Si2-C3 | 110.6 |
| C1-Si2-C4 | 111.5 |
| C1-Si2-C5 | 108.8 |
| C3-Si2-C4 | 111.5 |
| C3-Si2-C5 | 108.6 |
| C4-Si2-C5 | 105.6 |
| Si2-C5-N6 | 121.8 |
| Si2-C5-N9 | 129.8 |
| N6-C5-N9 | 108.4 |
| C5-N6-N7 | 108.7 |
| N6-N7-C8 | 107.0 |
| N7-C8-N9 | 110.7 |
| C8-N9-C10 | 126.7 |
| C8-N9-C5 | 105.1 |

CC(=O)C[Si](C)(C)[C@H]1CC[C@H](C(C)(C)C)CNC1

| bond | length (Å) |
| --- | --- |
| C1-C2 | 1.509 |
| C2=O3 | 1.215 |
| C2-C4 | 1.497 |
| C4-Si5 | 1.902 |
| Si5-C6 | 1.869 |
| Si5-C7 | 1.871 |
| Si5-C8 | 1.878 |
| C8-C9 | 1.535 |
| C9-C10 | 1.532 |
| C10-C11 | 1.536 |
| C11-C12 | 1.552 |
| C12-C13 | 1.530 |
| C12-C14 | 1.529 |
| C12-C15 | 1.531 |
| C11-C16 | 1.536 |
| C16-N17 | 1.455 |
| N17-C18 | 1.461 |
| C18-C8 | 1.532 |

| angle | value (degrees) |
| --- | --- |
| C1-C2-O3 | 121.2 |
| C1-C2-C4 | 117.0 |
| O3-C2-C4 | 121.8 |
| C2-C4-Si5 | 113.5 |
| C4-Si5-C6 | 106.4 |
| C4-Si5-C7 | 109.7 |
| C4-Si5-C8 | 109.9 |
| C6-Si5-C7 | 109.4 |
| C6-Si5-C8 | 111.7 |
| C7-Si5-C8 | 109.7 |
| Si5-C8-C9 | 110.6 |
| Si5-C8-C18 | 112.5 |
| C9-C8-C18 | 113.9 |
| C8-C9-C10 | 116.2 |

CC(=O)C[Si](C)(C)[C@H]1CC[C@@H](C(C)(C)C)CNC1

| bond | length (Å) |
| --- | --- |
| C1-C2 | 1.508 |
| C2=O3 | 1.216 |
| C2-C4 | 1.498 |
| C4-Si5 | 1.902 |
| Si5-C6 | 1.869 |
| Si5-C7 | 1.870 |
| Si5-C8 | 1.880 |
| C8-C9 | 1.543 |
| C9-C10 | 1.533 |
| C10-C11 | 1.535 |
| C11-C12 | 1.555 |
| C12-C13 | 1.532 |
| C12-C14 | 1.530 |
| C12-C15 | 1.531 |
| C11-C16 | 1.536 |
| C16-N17 | 1.457 |
| N17-C18 | 1.456 |
| C18-C8 | 1.538 |

| angle | value (degrees) |
| --- | --- |
| C1-C2-O3 | 121.1 |
| C1-C2-C4 | 116.7 |
| O3-C2-C4 | 122.2 |
| C2-C4-Si5 | 113.9 |
| C4-Si5-C6 | 106.2 |
| C4-Si5-C7 | 109.5 |
| C4-Si5-C8 | 111.8 |
| C6-Si5-C7 | 109.4 |
| C6-Si5-C8 | 109.4 |
| C7-Si5-C8 | 110.4 |
| Si5-C8-C9 | 112.6 |
| Si5-C8-C18 | 112.7 |
| C9-C8-C18 | 113.4 |
| C8-C9-C10 | 115.2 |

O=C[C@H]1CCCCC[C@]1(C[C@H]1CCCSC1)C(F)F

| bond | length (Å) |
| --- | --- |
| O1=C2 | 1.208 |
| C2-C3 | 1.518 |
| C3-C4 | 1.531 |
| C4-C5 | 1.526 |
| C5-C6 | 1.531 |
| C6-C7 | 1.529 |
| C7-C8 | 1.531 |
| C8-C9 | 1.547 |
| C9-C10 | 1.547 |
| C10-C11 | 1.536 |
| C11-C12 | 1.530 |
| C12-C13 | 1.527 |
| C13-C14 | 1.519 |
| C14-S15 | 1.805 |
| S15-C16 | 1.803 |
| C9-C17 | 1.530 |
| C17-F18 | 1.361 |
| C17-F19 | 1.366 |
| C9-C3 | 1.560 |
| C16-C11 | 1.530 |

| angle | value (degrees) |
| --- | --- |
| O1-C2-C3 | 125.3 |
| C2-C3-C4 | 112.3 |
| C2-C3-C9 | 113.5 |
| C4-C3-C9 | 113.3 |
| C3-C4-C5 | 113.5 |
| C4-C5-C6 | 114.2 |
| C5-C6-C7 | 114.4 |
| C6-C7-C8 | 114.1 |
| C7-C8-C9 | 118.5 |
| C8-C9-C10 | 107.8 |
| C8-C9-C17 | 105.9 |
| C8-C9-C3 | 110.5 |
| C10-C9-C17 | 109.1 |
| C10-C9-C3 | 113.8 |